Proton affinities, calculated (gas phase, 298.15 K, from a machine-learned potential, ±0.02 eV):

c1cocn1:

ion formed   atom  proton affinity (eV)
c1coc[nH+]1  N     9.065

c1ncc(C2CCC2)o1:

ion formed           atom  proton affinity (eV)
c1[nH+]cc(C2CCC2)o1  N     9.403

C#Cc1ccc(C#N)o1:

ion formed           atom  proton affinity (eV)
C#Cc1ccc(C#[NH+])o1  N     8.235

C#Cc1ccc(N)o1:

ion formed          atom  proton affinity (eV)
C#Cc1ccc([NH3+])o1  N     8.705

C#Cc1ccc(SC)o1:

ion formed          atom  proton affinity (eV)
C#Cc1ccc([SH+]C)o1  S     8.467

C=Cc1ccc(O)o1:

ion formed          atom  proton affinity (eV)
C=Cc1ccc([OH2+])o1  O     7.286